Bond dissociation enthalpy by substituent, computed (gas phase, 298.15 K, ±0.6 kcal/mol)

substituent	molecule	product	bond dissociation enthalpy (kcal/mol)
methylthio	CNc1cccc(SC)c1	[CH2]Nc1cccc(SC)c1 + [H]	90.5
amino	CNc1cccc(N)c1	[CH2]Nc1cccc(N)c1 + [H]	91.2
aminomethyl	CNc1cccc(CN)c1	[CH2]Nc1cccc(CN)c1 + [H]	91.2
ethyl	CCc1cccc(NC)c1	[CH2]Nc1cccc(CC)c1 + [H]	91.3
methoxy	CNc1cccc(OC)c1	[CH2]Nc1cccc(OC)c1 + [H]	91.5
benzyl	CNc1cccc(Cc2ccccc2)c1	[CH2]Nc1cccc(Cc2ccccc2)c1 + [H]	91.5
carbamoyl	CNc1cccc(C(N)=O)c1	[CH2]Nc1cccc(C(N)=O)c1 + [H]	91.6
acetyl	CNc1cccc(C(C)=O)c1	[CH2]Nc1cccc(C(C)=O)c1 + [H]	91.6
ethynyl	C#Cc1cccc(NC)c1	C#Cc1cccc(N[CH2])c1 + [H]	91.6
fluoro	CNc1cccc(F)c1	[CH2]Nc1cccc(F)c1 + [H]	91.6
methylsulfonyl	CNc1cccc(S(C)(=O)=O)c1	[CH2]Nc1cccc(S(C)(=O)=O)c1 + [H]	92.0
cyano	CNc1cccc(C#N)c1	[CH2]Nc1cccc(C#N)c1 + [H]	92.0

substituent	molecule	product	bond dissociation enthalpy (kcal/mol)
vinyl	C=CCOCOCS(C)(=O)=O	[CH2]C=C + CS(=O)(=O)COC[O]	69.7
dihydroxyboryl	CS(=O)(=O)COCOCB(O)O	CS(=O)(=O)COC[O] + [CH2]B(O)O	80.2
cyclopropyl	CS(=O)(=O)COCOCC1CC1	CS(=O)(=O)COC[O] + [CH2]C1CC1	82.0
H	COCOCS(C)(=O)=O	[CH3] + CS(=O)(=O)COC[O]	82.8
isopropyl	CC(C)COCOCS(C)(=O)=O	[CH2]C(C)C + CS(=O)(=O)COC[O]	85.2
methoxy	COCOCOCS(C)(=O)=O	[CH2]OC + CS(=O)(=O)COC[O]	87.5
fluoro	CS(=O)(=O)COCOCF	CS(=O)(=O)COC[O] + [CH2]F	91.5